# Computed conformers of C[C@@H]1CC[C@H](Sc2cccc(CC[C@@H](Cl)c3cc(F)[nH]n3)c2)C1 (isolated molecules, atoms numbered as in the SMILES, hydrogens last, machine-learned potential, ±0.1 kcal/mol)

conformer,shape,ΔE (kcal/mol)
1,C4-C5-S6-C7 65°; C5-S6-C7-C8 -161°; C10-C11-C12-C13 89°; C11-C12-C13-C14 62°; C12-C13-C14-Cl15 62°,0.00
2,C4-C5-S6-C7 -46°; C5-S6-C7-C8 158°; C10-C11-C12-C13 68°; C11-C12-C13-C14 76°; C12-C13-C14-Cl15 175°,0.28
3,C4-C5-S6-C7 63°; C5-S6-C7-C8 75°; C10-C11-C12-C13 -112°; C11-C12-C13-C14 56°; C12-C13-C14-Cl15 65°,0.89
4,C4-C5-S6-C7 65°; C5-S6-C7-C8 70°; C10-C11-C12-C13 -112°; C11-C12-C13-C14 55°; C12-C13-C14-Cl15 61°,1.46
5,C4-C5-S6-C7 74°; C5-S6-C7-C8 -4°; C10-C11-C12-C13 87°; C11-C12-C13-C14 179°; C12-C13-C14-Cl15 64°,1.92